Proton affinities, calculated (gas phase, 298.15 K, from a machine-learned potential, ±0.02 eV)

**CCNC(=O)C(O)CF**

ion formed	atom	proton affinity (eV)
CCNC(=[OH+])C(O)CF	O	9.206

**CN(C)C(CC(C)(C)C)C(=O)NCC(F)(F)F**

ion formed	atom	proton affinity (eV)
C[NH+](C)C(CC(C)(C)C)C(=O)NCC(F)(F)F	N	9.836
CN(C)C(CC(C)(C)C)C(=[OH+])NCC(F)(F)F	O	9.333

**CN(C)C(CCN)C(=O)NCC(F)(F)F**

ion formed	atom	proton affinity (eV)
CN(C)C(CC[NH3+])C(=O)NCC(F)(F)F	N	10.258
C[NH+](C)C(CCN)C(=O)NCC(F)(F)F	N	10.202

**CN(C)C(CF)C(=O)NCC=O**

ion formed	atom	proton affinity (eV)
C[NH+](C)C(CF)C(=O)NCC=O	N	9.898
CN(C)C(CF)C(=[OH+])NCC=O	O	9.517

**CN(C)C(CS)C(=O)NCCN**

ion formed	atom	proton affinity (eV)
CN(C)C(CS)C(=O)NCC[NH3+]	N	10.235
C[NH+](C)C(CS)C(=O)NCCN	N	10.158

**CN(C)CC(CN)C(=O)NCF**

ion formed	atom	proton affinity (eV)
C[NH+](C)CC(CN)C(=O)NCF	N	10.359
CN(C)CC(C[NH3+])C(=O)NCF	N	10.163
CN(C)CC(CN)C(=[OH+])NCF	O	9.994

**CN(C)CC(Cc1ccccc1)C(=O)NCS**

ion formed	atom	proton affinity (eV)
C[NH+](C)CC(Cc1ccccc1)C(=O)NCS	N	10.310

**CN(C)CC(N)C(=O)NCCc1ccccc1**

ion formed	atom	proton affinity (eV)
C[NH+](C)CC(N)C(=O)NCCc1ccccc1	N	10.368
CN(C)CC([NH3+])C(=O)NCCc1ccccc1	N	10.134